Computed bonds broken and formed (isolated molecules, 298.15 K, bond dissociation enthalpies in kJ/mol, machine-learned potential, ±2 kJ/mol)

FC(F)(F)OC1CCOCC1 + C (methane) -> CC1CCOCC1 + OC(F)(F)F
Broken: C-O in FC(F)(F)OC1CCOCC1 418.8, C-H in C (methane) 438.0
Formed: C-C in CC1CCOCC1 365.2, O-H in OC(F)(F)F 500.1
ΔH = 856.8 - 865.3 = -8.5 kJ/mol